Tautomers, calculated (gas phase, 298.15 K, ±0.4 kcal/mol)

tautomer A,tautomer B,ΔH (A to B) (kcal/mol),ΔG (A to B) (kcal/mol)
CC(=O)CN=CN(C)C,CC(O)=CN=CN(C)C,1.8,2.4
CC(=O)CN=CN(C)C,C=C(O)CN=CN(C)C,9.9,10.6
CC(=O)NC=NCN,CC(O)=NC=NCN,7.1,8.2
CC(=O)NC=NCN,CC(=O)N=CNCN,1.3,1.9
CC(=O)NC=NCN,C=C(O)N=CNCN,19.6,20.4
CC=NCOC(C)=O,C=C(O)OCN=CC,24.5,25.4